Deprotonation enthalpies, computed (isolated molecules, 298.15 K, machine-learned potential, ±1.8 kJ/mol)

CCCC(C)N:

| ion formed | atom | deprotonation enthalpy (kJ/mol) |
| --- | --- | --- |
| CCCC(C)[NH-] | N | 1646.2 |

CCCC(C)O:

| ion formed | atom | deprotonation enthalpy (kJ/mol) |
| --- | --- | --- |
| CCCC(C)[O-] | O | 1567.3 |